Computed enthalpies of isomers (gas phase, 298.15 K)

**C10H10N2O5 (±0.7 kcal/mol)**

| isomer | ΔH relative to the lowest isomer listed (kcal/mol) |
| --- | --- |
| CC(=O)Nc1cc(OC(C)=O)cc(C(=O)O)n1 | 0.0 |
| COC(=O)c1nncc(C(C)=O)c1C(=O)OC | 63.7 |
| NC(=O)C[C@H](C(=O)O)c1ccc([N+](=O)[O-])cc1 | 66.3 |
| CC(=O)NCOC(=O)c1cccc([N+](=O)[O-])c1 | 76.2 |
| NC(=O)COC(=O)Cc1ccc([N+](=O)[O-])cc1 | 77.6 |
| CC(=O)Nc1cccc(C(=O)OC[N+](=O)[O-])c1 | 79.2 |
| CC(=O)Oc1cccc(NC(=O)C[N+](=O)[O-])c1 | 82.6 |
| COC(=O)[C@H](NC(=O)c1ccccc1)[N+](=O)[O-] | 85.5 |
| Nc1ccc(CC(=O)OC(=O)C[N+](=O)[O-])cc1 | 87.0 |
| O=C(CCO)O/N=C/c1ccc([N+](=O)[O-])cc1 | 130.2 |
| COc1ccc(/C=N/OC(=O)C[N+](=O)[O-])cc1 | 141.3 |
| COC(=O)C[C@H](N=O)c1ccc([N+](=O)[O-])cc1 | 143.8 |

**C15H20N2 (±0.7 kcal/mol)**

| isomer | ΔH relative to the lowest isomer listed (kcal/mol) |
| --- | --- |
| CCCNc1cc(N)c2ccc(C)cc2c1C | 0.0 |
| CN(C)c1ccc2ccc(C(C)(C)C)cc2n1 | 4.4 |
| CCc1cccc2cc(C(C)C)nc(CN)c12 | 5.8 |
| CN(C)c1ccc2ccc(C(C)(C)C)nc2c1 | 8.8 |
| CCc1cc2c(NC)cccc2cc1N(C)C | 17.0 |
| CN(C)[C@@H]1CC[C@@H](c2ccc(C#N)cc2)CC1 | 20.7 |
| Cc1ccc2cnnc(C(C)C)c2c1C(C)C | 31.9 |
| C=C[C@H](N/C=C/C1CCC1)c1ccc(N)cc1 | 57.3 |

**C3H5BrO2S (±0.3 kcal/mol)**

| isomer | ΔH relative to the lowest isomer listed (kcal/mol) |
| --- | --- |
| O=C(O)CSCBr | 0.0 |
| C[S@](=O)CC(=O)Br | 27.5 |

**C8H18NP (±0.2 kcal/mol)**

| isomer | ΔH relative to the lowest isomer listed (kcal/mol) |
| --- | --- |
| C[C@H]1CCNC[C@@H]1P(C)C | 0.0 |
| C[C@H]1CCNC[C@H]1P(C)C | 0.4 |

**C6H8F2O2 (±0.2 kcal/mol)**

| isomer | ΔH relative to the lowest isomer listed (kcal/mol) |
| --- | --- |
| O/C(=C\C(F)F)C[C@H]1CO1 | 0.0 |
| O/C(=C/C(F)F)C[C@H]1CO1 | 2.1 |

**C3H8BO4P (±0.4 kcal/mol)**

| isomer | ΔH relative to the lowest isomer listed (kcal/mol) |
| --- | --- |
| CC(=O)O[P@H]CB(O)O | 0.0 |
| O=C(O)C[P@H]CB(O)O | 0.9 |

**C15H15NO (±0.3 kcal/mol)**

| isomer | ΔH relative to the lowest isomer listed (kcal/mol) |
| --- | --- |
| C=CO[C@H](/C=C\C1CC1)c1ccc(C#N)cc1 | 0.0 |
| C=CO[C@H](/C=C/C1CC1)c1ccc(C#N)cc1 | 0.4 |

**C6H7F3N2O2 (±0.2 kcal/mol)**

| isomer | ΔH relative to the lowest isomer listed (kcal/mol) |
| --- | --- |
| N#C[C@](N)(COC(F)(F)F)[C@@H]1CO1 | 0.0 |
| N#C[C@](N)(COC(F)(F)F)[C@H]1CO1 | 0.3 |